**Geometry (computed, isolated molecules, Å, at the energy minimum)**

36
C14H12N6O4
H 1.1075 -3.2281 -4.0747
N 2.0407 -0.3605 -3.2288
H -0.5979 4.7509 3.1808
O 0.5739 -2.6665 3.2564
C -1.5534 4.5191 2.7181
N 0.0114 0.7626 2.4585
H 1.3991 -3.9946 1.8939
H -1.8842 0.5820 -3.3306
H 0.0753 -2.6315 0.5295
C -0.4955 1.8940 0.3970
C -0.6179 0.5597 -1.5928
O 0.1147 4.1722 0.7194
O -1.4712 3.2651 2.0287
C -0.2414 0.7045 1.1192
C -0.2106 -0.5068 0.3951
H -2.3227 4.3855 3.4689
C 1.0585 -1.1803 -3.5292
N 1.5788 -2.3818 -3.8039
O -1.1406 -1.7254 -4.0476
C -0.6556 1.8216 -0.9621
C 0.0590 -1.7098 1.0899
N 3.1758 -1.0981 -3.3245
N -0.4160 -0.5688 -0.9477
H -0.8092 2.7200 -1.5434
H -0.3429 -4.2043 2.2098
N 2.9065 -2.3175 -3.6669
H 0.4771 -0.3185 4.1360
C -0.8308 0.4563 -3.0826
H -1.8198 5.3137 2.0264
C 0.2965 -1.6328 2.4359
H 0.8488 -4.6463 3.4548
C 0.2676 -0.3593 3.0738
C -0.5554 3.2319 1.0621
C -0.3936 -0.8905 -3.5895
C 0.6198 -3.9508 2.6557
H -0.2524 1.2334 -3.5856
SMILES: COC(=O)c1cc(CC(=O)c2nnn[nH]2)nc2cc(OC)cnc12